Distorted molecules, calculated positions (Å) and forces (kcal/mol/Å, ±0.2). Atoms in the order of the SMILES, hydrogens last

Cc1ccc(CC(=O)/C=C/CCO)cc1:

Energy above the relaxed shape: 240.5 kcal/mol

Positions:
C1 1.876 0.557 3.563
C2 0.858 -0.439 2.546
C3 -0.589 0.140 2.535
C4 -1.415 -0.888 1.629
C5 -0.822 -1.704 0.710
C6 -1.739 -2.157 -0.349
C7 -1.440 -1.631 -1.784
O8 -0.785 -2.454 -2.615
C9 -1.379 -0.194 -1.965
C10 -0.547 0.419 -2.603
C11 -0.453 1.864 -2.816
C12 0.863 2.431 -1.889
O13 0.694 2.154 -0.655
C14 0.576 -2.003 0.657
C15 1.540 -1.127 1.507
H16 1.642 1.331 3.863
H17 2.794 0.669 2.963
H18 2.079 -0.148 4.564
H19 -1.054 0.868 3.229
H20 -2.284 -0.475 1.641
H21 -1.607 -3.272 -0.367
H22 -2.575 -1.850 -0.204
H23 -1.967 0.396 -1.292
H24 0.155 -0.141 -3.448
H25 -0.215 2.237 -3.913
H26 -1.285 2.416 -2.239
H27 1.735 1.938 -2.227
H28 0.865 3.501 -1.784
H29 0.584 1.085 -0.419
H30 1.121 -2.677 -0.107
H31 2.441 -1.472 1.633

Forces:
C1 101.1 -409.1 -103.8
C2 -6.4 158.9 39.0
C3 51.2 -164.2 -63.2
C4 171.4 92.6 86.1
C5 40.5 -0.9 -16.7
C6 210.0 -122.2 -88.5
C7 126.0 -109.5 -45.9
O8 -81.6 84.9 76.2
C9 -142.8 -93.7 125.0
C10 182.9 72.0 -222.6
C11 36.7 80.0 30.2
C12 -42.1 -5.5 -109.6
O13 -40.4 -137.0 185.1
C14 60.0 55.6 17.7
C15 -226.5 -40.6 -9.7
H16 -121.4 309.4 108.0
H17 -3.1 -5.6 13.5
H18 -3.9 41.0 -61.5
H19 14.6 -17.0 -11.7
H20 -140.8 26.7 -19.6
H21 -19.7 20.9 -10.6
H22 -237.3 68.0 56.6
H23 -18.5 3.6 8.7
H24 -36.8 19.9 59.9
H25 -23.3 -23.2 50.8
H26 19.7 -15.6 -34.4
H27 29.5 2.6 -30.1
H28 8.6 17.7 -38.7
H29 11.5 93.7 -26.1
H30 -36.5 25.0 26.0
H31 117.3 -28.3 9.7

C(=C/C1CC1)/C=C/C=C/c1cccs1:

Energy above the relaxed shape: 13.1 kcal/mol

Positions:
C1 -2.189 1.539 0.711
C2 -2.527 1.985 1.934
C3 -1.821 1.612 3.188
C4 -1.713 2.616 4.297
C5 -0.488 2.239 3.514
C6 -1.082 0.650 0.438
C7 -0.783 0.209 -0.802
C8 0.314 -0.675 -1.103
C9 0.600 -1.093 -2.353
C10 1.677 -1.978 -2.732
C11 1.970 -2.408 -4.005
C12 3.090 -3.276 -4.059
C13 3.638 -3.493 -2.827
S14 2.796 -2.646 -1.598
H15 -2.778 1.858 -0.142
H16 -3.378 2.651 2.023
H17 -1.934 0.580 3.495
H18 -2.138 3.593 4.113
H19 -1.794 2.268 5.314
H20 0.256 1.628 3.999
H21 -0.104 2.958 2.806
H22 -0.470 0.333 1.274
H23 -1.397 0.533 -1.638
H24 0.926 -1.006 -0.269
H25 -0.023 -0.750 -3.172
H26 1.391 -2.108 -4.865
H27 3.475 -3.716 -4.966
H28 4.658 -4.225 -2.525

Forces:
C1 0.0 -0.1 -0.1
C2 -0.1 0.2 0.2
C3 0.0 -0.4 -0.3
C4 0.2 0.6 -0.1
C5 -0.5 0.3 0.0
C6 -0.4 0.3 0.6
C7 0.2 -0.2 -1.4
C8 -0.5 0.4 -0.3
C9 -0.1 0.1 1.0
C10 0.7 -0.3 -0.7
C11 0.4 -0.3 1.8
C12 4.0 -3.0 -1.4
C13 72.7 -52.0 22.5
S14 1.8 -1.4 1.4
H15 0.0 0.0 0.1
H16 0.2 -0.1 0.0
H17 0.0 -0.1 0.0
H18 0.0 -0.2 0.0
H19 -0.1 -0.2 0.3
H20 0.3 -0.4 0.2
H21 0.1 0.2 -0.1
H22 0.1 -0.1 0.1
H23 0.3 -0.2 0.5
H24 0.2 -0.1 0.2
H25 -0.2 0.0 -0.4
H26 -0.1 0.0 -0.5
H27 -0.3 0.1 -0.1
H28 -78.8 56.6 -23.3

CN(CC(F)(F)F)[N+](=O)[O-]:

Energy above the relaxed shape: 8.9 kcal/mol

Positions:
C1 -0.373 -1.622 0.142
N2 -0.160 -0.423 -0.655
C3 0.904 0.497 -0.339
C4 0.751 1.165 1.016
F5 -0.448 1.723 1.163
F6 0.906 0.289 2.018
F7 1.678 2.112 1.165
N8 -1.304 0.133 -1.203
O9 -1.205 1.232 -1.722
O10 -2.227 -0.502 -1.163
H11 -1.007 -1.431 1.007
H12 -0.827 -2.387 -0.476
H13 0.606 -1.953 0.476
H14 1.843 -0.050 -0.336
H15 0.940 1.271 -1.097

Forces:
C1 0.0 2.2 -0.6
N2 19.7 3.2 3.2
C3 -0.3 -1.9 0.0
C4 1.3 0.0 -1.6
F5 -0.7 0.2 0.5
F6 -0.1 -0.2 0.6
F7 -0.2 0.2 0.5
N8 140.6 95.7 -5.1
O9 10.7 18.4 -6.1
O10 -170.6 -116.1 7.0
H11 -0.1 -0.5 0.8
H12 -0.1 -1.1 0.1
H13 -0.6 -0.1 -0.1
H14 0.6 0.3 0.4
H15 -0.4 -0.3 0.2

FC(F)(F)/C=C\C=N\c1cccs1:

Energy above the relaxed shape: 25.9 kcal/mol

Positions:
F1 -2.559 2.677 2.920
C2 -1.815 1.913 2.116
F3 -0.852 1.361 2.871
F4 -1.198 2.730 1.251
C5 -2.663 0.885 1.433
C6 -2.201 0.024 0.519
C7 -0.829 -0.056 0.051
N8 -0.567 -0.837 -0.722
C9 0.793 -1.058 -1.233
C10 1.970 -0.715 -0.608
C11 3.106 -1.052 -1.382
C12 2.776 -1.643 -2.572
S13 1.088 -1.816 -2.752
H14 -3.698 0.879 1.737
H15 -2.881 -0.690 0.073
H16 -0.090 0.638 0.449
H17 2.016 -0.273 0.376
H18 4.123 -0.871 -1.072
H19 3.442 -1.986 -3.347

Forces:
F1 0.1 -0.1 0.3
C2 1.2 0.0 -0.4
F3 -0.4 0.2 0.1
F4 -0.4 0.4 0.2
C5 -1.1 -2.7 -2.0
C6 -17.7 12.0 15.3
C7 -57.6 222.7 214.4
N8 117.4 -261.6 -265.4
C9 -29.2 18.8 25.8
C10 -5.1 -2.6 -1.6
C11 1.7 -1.6 -1.9
C12 1.0 1.2 3.5
S13 -9.5 2.9 3.6
H14 0.2 0.3 0.2
H15 0.8 0.0 -0.3
H16 0.2 9.4 8.9
H17 -0.4 1.0 -0.6
H18 -0.1 0.1 -0.2
H19 -0.9 -0.4 0.1

O=[N+]([O-])c1ccc([C@@H]2C=CCC[C@H]2[C@H]2CO2)cc1:

Energy above the relaxed shape: 99.1 kcal/mol

Positions:
O1 1.768 -3.895 -3.609
N2 2.044 -2.711 -3.480
O3 2.954 -2.141 -4.066
C4 1.529 -1.729 -2.769
C5 0.227 -2.550 -1.835
C6 -0.534 -1.790 -0.956
C7 -0.302 -0.424 -0.799
C8 -1.100 0.387 0.195
C9 -1.642 1.647 -0.433
C10 -1.653 2.836 0.175
C11 -1.164 3.052 1.576
C12 -0.981 1.732 2.313
C13 -0.255 0.717 1.437
C14 0.068 -0.527 2.214
C15 1.315 -1.262 2.021
O16 1.133 -0.410 3.158
C17 0.709 0.179 -1.549
C18 1.485 -0.561 -2.429
H19 0.059 -3.607 -1.969
H20 -1.316 -2.267 -0.382
H21 -1.947 -0.232 0.516
H22 -2.033 1.557 -1.440
H23 -2.042 3.693 -0.360
H24 -0.218 3.601 1.550
H25 -1.868 3.692 2.111
H26 -0.421 1.879 3.237
H27 -1.960 1.325 2.585
H28 0.692 1.156 1.105
H29 -0.791 -1.076 2.593
H30 1.359 -2.320 2.245
H31 2.025 -0.898 1.289
H32 0.888 1.242 -1.445
H33 2.271 -0.109 -3.014

Forces:
O1 -11.3 15.8 14.9
N2 72.9 -19.2 -71.2
O3 63.4 -10.4 -54.4
C4 -254.5 -277.8 150.3
C5 37.0 53.8 -18.7
C6 20.4 -41.2 -27.8
C7 22.2 34.6 -9.7
C8 -0.1 0.6 -1.2
C9 -0.4 0.7 -0.5
C10 0.0 -1.0 0.0
C11 0.8 0.4 0.1
C12 -0.4 -0.3 0.0
C13 0.7 -0.3 0.9
C14 -0.3 0.2 -0.1
C15 0.3 -0.6 -0.3
O16 0.0 0.0 0.1
C17 -35.4 -3.8 30.0
C18 75.9 213.3 -12.8
H19 2.1 -0.4 -1.8
H20 -1.7 -1.1 1.0
H21 0.1 -0.2 -0.1
H22 0.3 -0.1 0.5
H23 -0.1 0.2 -0.2
H24 -0.3 -0.2 0.0
H25 0.0 0.1 0.2
H26 0.0 0.0 -0.2
H27 -0.2 0.1 0.1
H28 -0.3 -0.2 -0.2
H29 -0.1 0.0 0.1
H30 0.0 0.4 -0.1
H31 0.0 0.0 0.1
H32 1.2 -2.5 -1.9
H33 7.8 39.1 3.0

C=NC(=O)CC(N)=O:

Energy above the relaxed shape: 4.4 kcal/mol

Positions:
C1 -0.838 1.900 -1.838
N2 -0.453 1.854 -0.650
C3 0.276 0.709 -0.298
O4 1.299 0.360 -0.858
C5 -0.296 0.047 0.951
C6 -0.011 -1.390 1.169
N7 1.171 -1.877 0.750
O8 -0.823 -2.105 1.798
H9 -1.343 2.828 -2.193
H10 -0.745 1.147 -2.553
H11 0.086 0.594 1.827
H12 -1.373 0.160 0.938
H13 1.718 -1.369 0.062
H14 1.309 -2.886 0.873

Forces:
C1 -33.8 63.0 -17.3
N2 19.3 -6.6 18.7
C3 9.6 -13.0 20.0
O4 -12.9 7.9 0.7
C5 0.7 19.3 -8.0
C6 -24.9 -54.4 30.0
N7 11.2 -17.5 -5.9
O8 27.8 31.3 -23.9
H9 7.3 -16.9 8.3
H10 9.5 -34.2 -22.7
H11 -3.2 -0.5 -6.9
H12 -3.0 2.8 3.3
H13 -4.7 -2.4 6.5
H14 -3.0 21.2 -2.6